Conformers (computed, isolated molecules, atoms numbered as in the SMILES, hydrogens last, ±0.1 kcal/mol)

O=C(N[C@H]1CCSC1)[C@@H]1O[C@H]2CCCC[C@]23CCNCCC[C@@H]13:

conformer: shape, energy above the lowest (kcal/mol)
1: O1-C2-N3-C4 4°; C2-N3-C4-C5 84°; O1-C2-C9-O10 -170°; O10 on C11 axial; C17 on C16 axial; C23 on C16 equatorial, 0.00
2: O1-C2-N3-C4 -7°; C2-N3-C4-C5 163°; O1-C2-C9-O10 -180°; O10 on C11 axial; C17 on C16 axial; C23 on C16 equatorial; hydrogen bond N3-H···O10 2.09 Å, 0.54
3: O1-C2-N3-C4 -4°; C2-N3-C4-C5 171°; O1-C2-C9-O10 -177°; O10 on C11 axial; C17 on C16 axial; C23 on C16 equatorial; hydrogen bond N3-H···O10 2.10 Å, 0.61
4: O1-C2-N3-C4 5°; C2-N3-C4-C5 84°; O1-C2-C9-O10 -173°; O10 on C11 axial; C17 on C16 axial; C23 on C16 equatorial, 3.39
5: O1-C2-N3-C4 2°; C2-N3-C4-C5 78°; O1-C2-C9-O10 -168°, 6.80

O=C(N[C@H]1CCSC1)c1nsnc1CCOC(F)F:

1: O1-C2-N3-C4 1°; C2-N3-C4-C5 115°; O1-C2-C9-N10 164°; N12-C13-C14-C15 88°; C13-C14-C15-O16 56°, 0.00
2: O1-C2-N3-C4 -1°; C2-N3-C4-C5 166°; O1-C2-C9-N10 -179°; N12-C13-C14-C15 -106°; C13-C14-C15-O16 55°, 0.30
3: O1-C2-N3-C4 0°; C2-N3-C4-C5 85°; O1-C2-C9-N10 177°; N12-C13-C14-C15 -100°; C13-C14-C15-O16 178°, 0.46
4: O1-C2-N3-C4 4°; C2-N3-C4-C5 82°; O1-C2-C9-N10 -179°; N12-C13-C14-C15 108°; C13-C14-C15-O16 -82°, 1.24
5: O1-C2-N3-C4 -2°; C2-N3-C4-C5 161°; O1-C2-C9-N10 178°; N12-C13-C14-C15 106°; C13-C14-C15-O16 -62°, 1.38

O=C(NC1CCSCC1)C1CCCCC1:

1: O1-C2-N3-C4 -5°; C2-N3-C4-C5 155°; O1-C2-C10-C11 -57°; N3 on C4 equatorial; C2 on C10 equatorial, 0.00
2: O1-C2-N3-C4 5°; C2-N3-C4-C5 76°; O1-C2-C10-C11 136°; N3 on C4 equatorial; C2 on C10 equatorial, 1.30
3: O1-C2-N3-C4 -3°; C2-N3-C4-C5 158°; O1-C2-C10-C11 6°; N3 on C4 axial; C2 on C10 axial, 2.13
4: O1-C2-N3-C4 0°; C2-N3-C4-C5 -63°; O1-C2-C10-C11 -59°; N3 on C4 equatorial; C2 on C10 equatorial, 2.22
5: O1-C2-N3-C4 -2°; C2-N3-C4-C5 75°; O1-C2-C10-C11 -160°; N3 on C4 axial; C2 on C10 axial, 2.24

O=C(NC1CCSCC1)[C@H]1CNC[C@H]2NCC[C@H]21:

1: O1-C2-N3-C4 -7°; C2-N3-C4-C5 162°; O1-C2-C10-C11 -28°; N3 on C4 axial; C2 on C10 equatorial; N15 on C14 equatorial; C17 on C18 axial, 0.00
2: O1-C2-N3-C4 6°; C2-N3-C4-C5 79°; O1-C2-C10-C11 176°; N3 on C4 equatorial; C2 on C10 equatorial; N15 on C14 equatorial; C17 on C18 axial, 0.31
3: O1-C2-N3-C4 1°; C2-N3-C4-C5 -153°; O1-C2-C10-C11 -30°, 0.80
4: O1-C2-N3-C4 7°; C2-N3-C4-C5 -160°; O1-C2-C10-C11 138°, 2.00
5: O1-C2-N3-C4 -3°; C2-N3-C4-C5 158°; O1-C2-C10-C11 -128°, 2.32

O=C(NC1CCSCC1)[C@H]1CNC[C@@H]2NCC[C@H]21:

1: O1-C2-N3-C4 -2°; C2-N3-C4-C5 142°; O1-C2-C10-C11 147°; N3 on C4 equatorial; C2 on C10 axial; N15 on C14 equatorial; C17 on C18 equatorial; hydrogen bond N3-H···N12 2.04 Å, 0.00
2: O1-C2-N3-C4 0°; C2-N3-C4-C5 152°; O1-C2-C10-C11 149°; hydrogen bond N3-H···N12 2.05 Å, 6.60
3: O1-C2-N3-C4 -3°; C2-N3-C4-C5 162°; O1-C2-C10-C11 -39°, 7.20
4: O1-C2-N3-C4 0°; C2-N3-C4-C5 80°; O1-C2-C10-C11 -53°, 7.84

O=C(NC1CCSCC1)[C@H]1CNC[C@@H]2NCC[C@@H]21:

1: O1-C2-N3-C4 -3°; C2-N3-C4-C5 -81°; O1-C2-C10-C11 -66°, 0.00
2: O1-C2-N3-C4 1°; C2-N3-C4-C5 160°; O1-C2-C10-C11 147°; hydrogen bond N3-H···N12 2.03 Å, 0.98
3: O1-C2-N3-C4 -3°; C2-N3-C4-C5 -78°; O1-C2-C10-C11 76°, 2.24
4: O1-C2-N3-C4 -2°; C2-N3-C4-C5 -80°; O1-C2-C10-C11 -70°, 2.50
5: O1-C2-N3-C4 -3°; C2-N3-C4-C5 163°; O1-C2-C10-C11 -35°; hydrogen bond N12-H···O1 2.26 Å, 3.35